Calculated positions (Å), relaxed molecules. Atoms in the order of the SMILES, hydrogens last

atom x y z
C1 -1.122 -1.498 0.932
O2 -1.085 -0.276 0.179
C3 -0.044 -0.042 -0.640
C4 0.371 1.396 -0.667
C5 0.704 1.921 0.709
F6 1.748 1.184 1.253
N7 0.577 -0.851 -1.409
O8 0.027 -2.148 -1.390
H9 -1.716 -1.272 1.811
H10 -1.579 -2.294 0.355
H11 -0.117 -1.788 1.227
H12 -0.459 1.989 -1.059
H13 1.217 1.502 -1.340
H14 -0.148 1.826 1.381
H15 1.021 2.961 0.662
H16 0.605 -2.608 -2.002

Bonds of each atom but hydrogen, with their lengths:
C1: O2 1.436, H9 1.085, H10 1.084, H11 1.087
O2: C1 1.436, C3 1.345
C3: O2 1.345, C4 1.497, N7 1.277
C4: C3 1.497, C5 1.510, H12 1.093, H13 1.086
C5: C4 1.510, F6 1.389, H14 1.089, H15 1.088
F6: C5 1.389
N7: C3 1.277, O8 1.409
O8: N7 1.409, H16 0.959

Double bond: C3=N7

SMILES: CO/C(CCF)=N\O


atom x y z
C1 0.047 0.921 2.512
C2 0.486 0.825 1.254
Br3 2.040 1.782 0.749
C4 -0.171 0.016 0.238
C5 0.212 -0.135 -1.034
C6 -0.551 -0.977 -1.990
Cl7 0.444 -2.369 -2.539
H8 -0.843 0.377 2.802
H9 0.550 1.523 3.250
H10 -1.058 -0.500 0.592
H11 1.102 0.356 -1.402
H12 -1.448 -1.390 -1.539
H13 -0.813 -0.430 -2.891

Bonds of each atom but hydrogen, with their lengths:
C1: C2 1.336, H8 1.083, H9 1.077
C2: C1 1.336, Br3 1.894, C4 1.455
Br3: C2 1.894
C4: C2 1.455, C5 1.337, H10 1.086
C5: C4 1.337, C6 1.485, H11 1.081
C6: C5 1.485, Cl7 1.797, H12 1.086, H13 1.086
Cl7: C6 1.797

Double bonds: C1=C2, C4=C5

SMILES: C=C(Br)/C=C/CCl


atom x y z
C1 -1.031 -3.711 -0.738
O2 -1.241 -2.389 -1.173
C3 -0.500 -1.466 -0.409
C4 -0.793 -0.071 -0.927
C5 -0.029 0.970 -0.158
C6 -0.570 1.551 0.989
C7 0.141 2.491 1.726
C8 1.408 2.842 1.298
F9 2.101 3.757 1.998
C10 1.983 2.288 0.170
C11 1.254 1.349 -0.551
H12 -1.627 -4.361 -1.373
H13 -1.343 -3.840 0.303
H14 0.023 -3.994 -0.824
H15 -0.774 -1.542 0.651
H16 0.574 -1.682 -0.488
H17 -0.533 -0.031 -1.985
H18 -1.865 0.109 -0.848
H19 -1.566 1.272 1.306
H20 -0.273 2.952 2.610
H21 2.974 2.594 -0.133
H22 1.689 0.912 -1.442

Bonds of each atom but hydrogen, with their lengths:
C1: O2 1.407, H12 1.087, H13 1.094, H14 1.095
O2: C1 1.407, C3 1.409
C3: O2 1.409, C4 1.517, H15 1.097, H16 1.098
C4: C3 1.517, C5 1.503, H17 1.090, H18 1.090
C5: C4 1.503, C6 1.395, C11 1.394
C6: C5 1.395, C7 1.390, H19 1.082
C7: C6 1.390, C8 1.383, H20 1.080
C8: C7 1.383, F9 1.344, C10 1.382
F9: C8 1.344
C10: C8 1.382, C11 1.390, H21 1.081
C11: C5 1.394, C10 1.390, H22 1.084

Aromatic bonds: C5:C6, C5:C11, C6:C7, C7:C8, C8:C10, C10:C11

SMILES: COCCc1ccc(F)cc1


atom x y z
F1 -2.155 0.255 1.661
C2 -0.850 0.063 1.886
F3 -0.718 -0.901 2.775
F4 -0.386 1.197 2.421
O5 -0.187 -0.291 0.779
C6 -0.240 0.665 -0.286
C7 0.547 0.144 -1.442
C8 1.176 -1.023 -1.437
Br9 2.154 -1.632 -2.922
H10 -1.278 0.826 -0.577
H11 0.176 1.614 0.058
H12 0.578 0.784 -2.313
H13 1.181 -1.702 -0.601

Bonds of each atom but hydrogen, with their lengths:
F1: C2 1.338
C2: F1 1.338, F3 1.318, F4 1.337, O5 1.338
F3: C2 1.318
F4: C2 1.337
O5: C2 1.338, C6 1.432
C6: O5 1.432, C7 1.492, H10 1.090, H11 1.092
C7: C6 1.492, C8 1.326, H12 1.081
C8: C7 1.326, Br9 1.880, H13 1.077
Br9: C8 1.880

Double bond: C7=C8

SMILES: FC(F)(F)OC/C=C/Br